Conformers, computed (gas phase, atoms numbered as in the SMILES, hydrogens last, ±0.004 eV):

CP(C)[C@H]1CC[C@H]2CCNCC[C@H]2CC1

{"conformer": "1", "shape": "C1-P2-C4-C5 73°", "energy_above_the_lowest_ev": 0.000}
{"conformer": "2", "shape": "C1-P2-C4-C5 72°", "energy_above_the_lowest_ev": 0.021}
{"conformer": "3", "shape": "C1-P2-C4-C5 -43°", "energy_above_the_lowest_ev": 0.049}
{"conformer": "4", "shape": "C1-P2-C4-C5 -171°", "energy_above_the_lowest_ev": 0.063}
{"conformer": "5", "shape": "C1-P2-C4-C5 173°", "energy_above_the_lowest_ev": 0.089}

C=C[C@@H](OC(=O)CC)c1ccc(C(F)(F)F)cc1

{"conformer": "1", "shape": "C1-C2-C3-O4 0°; C2-C3-O4-C5 -157°; C3-O4-C5-O6 3°; O4-C5-C7-C8 -178°; C2-C3-C9-C10 -51°", "energy_above_the_lowest_ev": 0.000}
{"conformer": "2", "shape": "C1-C2-C3-O4 0°; C2-C3-O4-C5 -158°; C3-O4-C5-O6 4°; O4-C5-C7-C8 -172°; C2-C3-C9-C10 126°", "energy_above_the_lowest_ev": 0.000}
{"conformer": "3", "shape": "C1-C2-C3-O4 -132°; C2-C3-O4-C5 -157°; C3-O4-C5-O6 3°; O4-C5-C7-C8 -177°; C2-C3-C9-C10 -72°", "energy_above_the_lowest_ev": 0.009}
{"conformer": "4", "shape": "C1-C2-C3-O4 -132°; C2-C3-O4-C5 -155°; C3-O4-C5-O6 3°; O4-C5-C7-C8 -164°; C2-C3-C9-C10 107°", "energy_above_the_lowest_ev": 0.013}
{"conformer": "5", "shape": "C1-C2-C3-O4 0°; C2-C3-O4-C5 -158°; C3-O4-C5-O6 5°; O4-C5-C7-C8 80°; C2-C3-C9-C10 130°", "energy_above_the_lowest_ev": 0.023}

ClC[C@@H]1CSCS1

{"conformer": "1", "shape": "Cl1-C2-C3-C4 -67°", "energy_above_the_lowest_ev": 0.000}
{"conformer": "2", "shape": "Cl1-C2-C3-C4 -66°", "energy_above_the_lowest_ev": 0.070}
{"conformer": "3", "shape": "Cl1-C2-C3-C4 -174°", "energy_above_the_lowest_ev": 0.132}
{"conformer": "4", "shape": "Cl1-C2-C3-C4 -177°", "energy_above_the_lowest_ev": 0.156}
{"conformer": "5", "shape": "Cl1-C2-C3-C4 55°", "energy_above_the_lowest_ev": 0.195}

C#CC/C(O)=C\C(=O)CSC

{"conformer": "1", "shape": "C2-C3-C4-O5 2°; C3-C4-O5-H15 -1°; C4-C6-C7-O8 -3°; C6-C7-C9-S10 76°; C7-C9-S10-C11 63°", "energy_above_the_lowest_ev": 0.000}
{"conformer": "2", "shape": "C2-C3-C4-O5 0°; C3-C4-O5-H15 0°; C4-C6-C7-O8 0°; C6-C7-C9-S10 -64°; C7-C9-S10-C11 177°", "energy_above_the_lowest_ev": 0.105}